Heats of reaction (computed, isolated molecules, 298.15 K, machine-learned potential, ±0.02 eV):

| reaction | type | ΔH (eV) |
| --- | --- | --- |
| OCCCCS = C=CCCS + O | loss of water | 0.340 |
| OCCCCS = O=CCCCS + [H][H] | loss of hydrogen from the alcohol | 0.681 |
| N#CCCC(CN)CC(=O)O + O = NCC(CCC(N)=O)CC(=O)O | addition of water to the C≡N bond | -0.712 |
| N#CCCC(CN)CC(=O)O + CN = CNC(=O)CC(CN)CCC#N + O | condensation of the acid with methylamine | -0.346 |